Acidities of O=C1OC(Cl)CC1O (computed, isolated molecules, 298.15 K, ±0.02 eV)

ion formed: atom | deprotonation enthalpy (eV)
O=C1OC(Cl)CC1[O-]: O | 15.363
O=C1OC(Cl)C[C-]1O: C | 15.590